Distorted molecules: calculated positions (Å), displacements from the relaxed shape (Å), forces (eV/Å, ±0.009) and work on the way back, half of force times distance (eV); atoms in the order of the SMILES, hydrogens last

**Cc1cc(=O)[nH]c(=O)[nH]1**

Positions:
C1 -0.014 1.002 -2.035
C2 0.123 0.299 -0.727
C3 1.249 -0.299 -0.075
C4 1.137 -0.846 1.183
O5 2.108 -1.343 1.776
N6 -0.136 -0.850 1.789
C7 -1.262 -0.331 1.310
O8 -2.248 -0.277 1.862
N9 -1.076 0.229 -0.047
H10 -0.688 0.395 -2.700
H11 -0.276 1.966 -1.842
H12 1.183 0.966 -2.409
H13 2.127 -0.217 -0.680
H14 -0.190 -1.307 2.645
H15 -1.959 0.695 -0.403

Displacements:
C1 -0.076 0.036 -0.059
C2 0.018 0.005 -0.082
C3 0.037 -0.050 0.027
C4 -0.020 0.037 -0.022
O5 0.018 0.058 -0.004
N6 -0.026 0.009 -0.007
C7 0.003 -0.009 0.033
O8 0.086 0.070 0.018
N9 0.016 -0.025 -0.082
H10 -0.051 -0.058 -0.062
H11 -0.003 -0.032 0.027
H12 0.139 0.003 0.026
H13 -0.031 0.015 -0.066
H14 0.004 -0.018 -0.059
H15 -0.036 0.043 -0.037

Forces:
C1 4.819 -3.980 -1.211
C2 0.061 -1.627 2.849
C3 -2.874 3.096 -4.719
C4 1.622 -1.706 2.366
O5 -1.366 0.428 -0.206
N6 2.282 -0.014 -1.354
C7 5.125 1.261 -5.534
O8 -6.728 0.322 3.302
N9 -1.730 0.190 1.013
H10 0.747 0.996 0.468
H11 -0.968 2.665 0.019
H12 -3.459 0.358 0.263
H13 0.726 -0.386 0.495
H14 -0.041 -0.741 1.676
H15 1.783 -0.864 0.571

Work:
C1 0.219
C2 0.120
C3 0.194
C4 0.074
O5 -0.001
N6 0.025
C7 0.089
O8 0.248
N9 0.058
H10 0.062
H11 0.041
H12 0.236
H13 0.030
H14 0.043
H15 0.061

Sum of the work: 1.502 eV. Energy above the relaxed shape: 1.549 eV

**O=C(CC1CC1)O/N=C/c1ccco1**

Positions:
O1 1.552 1.093 -0.034
C2 1.130 -0.149 -0.527
C3 2.134 -1.217 -0.643
C4 3.501 -1.027 -0.134
C5 3.798 -1.583 1.244
C6 4.386 -2.232 0.064
O7 -0.148 -0.326 -0.630
N8 -0.889 0.739 -0.353
C9 -2.107 0.164 -0.385
C10 -3.308 1.269 -0.180
C11 -3.138 2.514 0.104
C12 -4.664 2.879 0.220
C13 -5.388 1.679 -0.125
O14 -4.424 0.644 -0.206
H15 2.041 -1.276 -1.859
H16 1.677 -2.155 -0.315
H17 3.994 -0.140 -0.411
H18 4.598 -1.003 1.833
H19 2.936 -2.001 1.786
H20 5.295 -2.165 -0.093
H21 3.927 -3.441 -0.186
H22 -2.363 -0.774 -0.526
H23 -2.511 3.230 0.317
H24 -5.165 3.882 0.437
H25 -6.399 1.460 -0.075

Displacements:
O1 -0.086 0.017 0.034
C2 -0.116 -0.136 -0.171
C3 0.038 -0.003 0.049
C4 0.020 0.069 -0.010
C5 0.065 -0.005 -0.028
C6 0.108 0.115 -0.034
O7 -0.072 0.044 -0.172
N8 0.058 0.021 -0.110
C9 0.044 -0.129 -0.061
C10 -0.068 0.047 -0.040
C11 0.174 -0.042 -0.021
C12 0.037 0.011 0.020
C13 -0.024 -0.025 -0.101
O14 0.068 -0.043 0.027
H15 -0.080 0.012 -0.077
H16 0.077 -0.041 0.015
H17 -0.031 0.076 0.022
H18 0.170 0.018 -0.049
H19 0.036 0.008 -0.022
H20 -0.046 0.148 -0.011
H21 0.120 -0.152 -0.042
H22 0.023 -0.027 0.000
H23 -0.040 0.015 0.070
H24 -0.018 0.055 0.043
H25 0.006 0.014 -0.010

Forces:
O1 -1.800 -6.609 -3.077
C2 4.374 9.169 5.603
C3 -2.185 -1.115 -4.210
C4 0.145 -0.853 0.699
C5 1.097 1.728 1.446
C6 -10.216 -5.132 0.185
O7 2.467 -3.893 -1.408
N8 -5.722 -0.891 -0.046
C9 0.269 10.472 1.600
C10 8.086 -6.428 -0.561
C11 -8.505 1.077 0.208
C12 -0.772 -1.683 -1.143
C13 4.108 3.129 1.957
O14 -4.360 0.952 -0.902
H15 0.911 -0.463 2.287
H16 0.167 -0.038 0.003
H17 0.361 0.904 -0.263
H18 -1.798 -0.856 -0.573
H19 0.813 0.111 -0.217
H20 8.445 0.662 -1.454
H21 1.353 3.908 0.470
H22 -0.708 -4.515 -0.752
H23 3.917 2.695 0.645
H24 1.002 -1.653 -0.418
H25 -1.445 -0.676 -0.076

Work:
O1 0.031
C2 1.356
C3 0.143
C4 0.031
C5 -0.011
C6 0.850
O7 0.053
N8 0.173
C9 0.718
C10 0.415
C11 0.765
C12 0.035
C13 0.187
O14 0.181
H15 0.127
H16 -0.007
H17 -0.026
H18 0.146
H19 -0.017
H20 0.137
H21 0.226
H22 -0.053
H23 0.036
H24 0.063
H25 0.009

Sum of the work: 5.569 eV. Energy above the relaxed shape: 6.018 eV

**N#CCC(=O)C(=O)COC(F)(F)F**

Positions:
N1 4.257 -1.303 -2.030
C2 3.138 -1.270 -1.830
C3 1.688 -1.266 -1.548
C4 1.330 -0.442 -0.342
O5 2.149 0.222 0.331
C6 -0.166 -0.470 0.070
O7 -0.948 -1.062 -0.559
C8 -0.505 0.433 1.257
O9 -1.889 0.366 1.547
C10 -2.620 1.346 1.053
F11 -2.387 2.496 1.618
F12 -3.907 1.062 1.290
F13 -2.464 1.507 -0.283
H14 1.100 -0.910 -2.463
H15 1.324 -2.271 -1.405
H16 0.074 0.077 2.111
H17 -0.218 1.440 1.077

Displacements:
N1 0.015 -0.040 0.025
C2 0.028 -0.016 -0.005
C3 0.006 -0.012 -0.007
C4 -0.006 -0.019 -0.020
O5 0.024 0.015 -0.002
C6 -0.019 -0.047 0.015
O7 -0.010 0.020 0.011
C8 -0.009 0.001 0.003
O9 -0.014 0.028 -0.016
C10 0.018 0.025 0.000
F11 -0.026 -0.010 0.009
F12 -0.009 0.032 -0.001
F13 0.001 0.035 -0.020
H14 -0.025 -0.043 -0.068
H15 0.001 0.001 -0.017
H16 0.019 0.007 -0.008
H17 -0.037 -0.021 -0.004

Forces:
N1 2.100 -0.035 -0.416
C2 -2.804 0.034 0.557
C3 -0.094 0.694 -1.456
C4 1.679 1.448 1.885
O5 -2.101 -1.604 -1.689
C6 2.396 2.426 1.346
O7 -2.155 -1.894 -1.653
C8 0.023 -1.068 0.075
O9 0.598 -0.932 0.370
C10 -1.822 -0.387 -0.860
F11 0.613 1.277 0.371
F12 0.515 -0.127 -0.297
F13 0.070 -0.056 0.595
H14 0.826 -0.255 1.232
H15 -0.033 -0.447 0.150
H16 -0.296 0.091 0.095
H17 0.485 0.837 -0.304

Work:
N1 -0.011
C2 0.041
C3 -0.001
C4 0.038
O5 0.036
C6 0.070
O7 0.017
C8 0.001
O9 0.020
C10 0.021
F11 0.013
F12 0.004
F13 0.007
H14 0.047
H15 0.002
H16 0.003
H17 0.017

Sum of the work: 0.323 eV. Energy above the relaxed shape: 0.322 eV

**C=C[C@@H](S/C=C/CC(C)=O)C(N)=O**

Positions:
C1 3.509 -2.223 -1.120
C2 3.408 -0.905 -1.059
C3 2.032 -0.379 -0.728
S4 2.248 0.071 1.165
C5 0.578 0.699 1.441
C6 -0.596 -0.074 1.698
C7 -1.838 0.357 1.704
C8 -2.809 0.209 0.428
C9 -4.092 0.376 0.606
O10 -2.248 -0.148 -0.660
C11 1.726 0.847 -1.353
N12 0.499 1.044 -1.791
O13 2.397 1.616 -1.760
H14 2.858 -3.022 -0.925
H15 4.618 -2.641 -1.431
H16 4.117 -0.244 -1.256
H17 1.203 -1.141 -0.767
H18 0.482 1.772 1.386
H19 -0.410 -1.293 1.698
H20 -1.906 1.453 1.940
H21 -2.332 -0.153 2.694
H22 -4.696 0.248 -0.419
H23 -4.615 -0.378 1.273
H24 -4.466 1.241 1.193
H25 0.266 1.911 -2.311
H26 -0.078 0.499 -1.375

Displacements:
C1 -0.108 0.014 0.043
C2 0.017 0.026 -0.024
C3 -0.034 -0.009 -0.096
S4 0.059 0.009 0.015
C5 0.014 0.000 0.019
C6 -0.109 0.025 0.088
C7 0.051 -0.045 -0.030
C8 -0.111 0.032 -0.038
C9 0.095 0.042 0.016
O10 -0.081 -0.050 -0.071
C11 -0.007 -0.028 0.097
N12 0.077 0.033 -0.032
O13 -0.191 -0.049 0.042
H14 0.021 -0.057 0.056
H15 0.030 -0.032 0.021
H16 -0.050 -0.044 -0.040
H17 -0.077 -0.022 -0.037
H18 0.036 -0.006 -0.018
H19 -0.071 -0.120 0.083
H20 -0.006 -0.026 0.012
H21 0.082 -0.085 0.126
H22 -0.044 -0.030 -0.031
H23 -0.034 0.080 0.044
H24 -0.040 -0.041 0.121
H25 0.115 0.062 -0.068
H26 0.218 0.065 -0.025

Forces:
C1 5.652 -0.893 -1.433
C2 -5.183 -3.030 0.712
C3 0.894 -2.750 3.708
S4 -1.581 -0.235 -0.694
C5 -2.209 -2.001 0.731
C6 11.038 -4.222 -2.151
C7 -8.895 2.822 2.583
C8 11.144 -2.957 -2.285
C9 -11.178 0.268 -0.293
O10 -1.846 1.258 2.929
C11 -7.535 -4.388 0.075
N12 -0.266 2.651 -2.562
O13 12.671 9.728 -3.524
H14 -1.319 -0.294 0.283
H15 -2.801 0.973 0.837
H16 3.070 2.615 -0.831
H17 1.072 0.743 -0.012
H18 -0.114 0.233 0.017
H19 -0.394 3.179 0.081
H20 0.084 -0.625 -0.183
H21 0.328 1.114 -2.348
H22 1.325 0.670 2.198
H23 1.150 0.084 -0.656
H24 0.730 0.142 -0.743
H25 0.331 -1.374 1.035
H26 -6.167 -3.711 2.528

Work:
C1 0.342
C2 0.092
C3 0.181
S4 0.053
C5 0.009
C6 0.749
C7 0.329
C8 0.622
C9 0.528
O10 0.061
C11 -0.091
N12 -0.074
O13 1.522
H14 -0.002
H15 0.049
H16 0.118
H17 0.049
H18 0.003
H19 0.173
H20 -0.007
H21 0.182
H22 0.073
H23 0.031
H24 0.062
H25 0.059
H26 0.824

Sum of the work: 5.936 eV. Energy above the relaxed shape: 5.650 eV